Bond lengths and angles of C#C[C@@H]1CSC[C@@](O)(OCc2nnc(CCO)s2)[C@H](F)C1, computed (isolated molecules, atoms numbered as in the SMILES, hydrogens last)

bond: length (Å)
C1#C2: 1.205
C2-C3: 1.464
C3-C4: 1.537
C4-S5: 1.806
S5-C6: 1.797
C6-C7: 1.527
C7-O8: 1.388
C7-O9: 1.425
O9-C10: 1.417
C10-C11: 1.492
C11:N12: 1.296
N12:N13: 1.371
N13:C14: 1.302
C14-C15: 1.497
C15-C16: 1.524
C16-O17: 1.409
C14:S18: 1.727
C7-C19: 1.540
C19-F20: 1.405
C19-C21: 1.515
C21-C3: 1.540
S18:C11: 1.724

angle: value (degrees)
C1-C2-C3: 178.6
C2-C3-C4: 108.7
C2-C3-C21: 111.6
C4-C3-C21: 113.6
C3-C4-S5: 114.6
C4-S5-C6: 101.6
S5-C6-C7: 115.6
C6-C7-O8: 107.9
C6-C7-O9: 101.9
C6-C7-C19: 115.2
O8-C7-O9: 111.7
O8-C7-C19: 110.7
O9-C7-C19: 109.2
C7-O9-C10: 116.8